Computed conformers (gas phase, atoms numbered as in the SMILES, hydrogens last, ±0.004 eV):

CO[C@H]1CCO[C@@H]([C@H](OC(C)C)C(F)(F)F)N1:

| conformer | shape | relative energy (eV) |
| --- | --- | --- |
| 1 | C1-O2-C3-C4 170°; O6-C7-C8-O9 -71°; C7-C8-O9-C10 135°; C8-O9-C10-C11 160°; C7-C8-C13-F14 -74°; O2 on C3 equatorial; C8 on C7 equatorial | 0.000 |
| 2 | C1-O2-C3-C4 68°; O6-C7-C8-O9 66°; C7-C8-O9-C10 137°; C8-O9-C10-C11 159°; C7-C8-C13-F14 73°; O2 on C3 equatorial; C8 on C7 equatorial | 0.094 |
| 3 | C1-O2-C3-C4 174°; O6-C7-C8-O9 -59°; C7-C8-O9-C10 104°; C8-O9-C10-C11 -160°; C7-C8-C13-F14 -65°; O2 on C3 equatorial; C8 on C7 equatorial | 0.154 |
| 4 | C1-O2-C3-C4 174°; O6-C7-C8-O9 -65°; C7-C8-O9-C10 133°; C8-O9-C10-C11 160°; C7-C8-C13-F14 -70°; O2 on C3 equatorial; C8 on C7 equatorial | 0.163 |
| 5 | C1-O2-C3-C4 76°; O6-C7-C8-O9 -59°; C7-C8-O9-C10 105°; C8-O9-C10-C11 80°; C7-C8-C13-F14 175°; O2 on C3 equatorial; C8 on C7 equatorial | 0.182 |

CO[C@H]1CCO[C@@H]([C@@H](OC(C)C)C(F)(F)F)N1:

| conformer | shape | relative energy (eV) |
| --- | --- | --- |
| 1 | C1-O2-C3-C4 170°; O6-C7-C8-O9 75°; C7-C8-O9-C10 -103°; C8-O9-C10-C11 -78°; C7-C8-C13-F14 -69°; O2 on C3 equatorial; C8 on C7 equatorial | 0.000 |
| 2 | C1-O2-C3-C4 171°; O6-C7-C8-O9 83°; C7-C8-O9-C10 -132°; C8-O9-C10-C11 -159°; C7-C8-C13-F14 59°; O2 on C3 equatorial; C8 on C7 equatorial | 0.003 |
| 3 | C1-O2-C3-C4 169°; O6-C7-C8-O9 -169°; C7-C8-O9-C10 -108°; C8-O9-C10-C11 -79°; C7-C8-C13-F14 -168°; O2 on C3 equatorial; C8 on C7 equatorial | 0.111 |
| 4 | C1-O2-C3-C4 73°; O6-C7-C8-O9 74°; C7-C8-O9-C10 -102°; C8-O9-C10-C11 -80°; C7-C8-C13-F14 168°; O2 on C3 equatorial; C8 on C7 equatorial | 0.145 |
| 5 | C1-O2-C3-C4 170°; O6-C7-C8-O9 -72°; C7-C8-O9-C10 -96°; C8-O9-C10-C11 -80°; C7-C8-C13-F14 167°; O2 on C3 equatorial; C8 on C7 equatorial | 0.150 |

CO[C@H]1CCO[C@H](O)C1:

| conformer | shape | relative energy (eV) |
| --- | --- | --- |
| 1 | C1-O2-C3-C4 75°; O6-C7-O8-H19 59°; O2 on C3 equatorial; O8 on C7 axial | 0.000 |
| 2 | C1-O2-C3-C4 75°; O6-C7-O8-H19 57°; O2 on C3 axial; O8 on C7 equatorial | 0.051 |
| 3 | C1-O2-C3-C4 163°; O6-C7-O8-H19 -57°; O2 on C3 axial; O8 on C7 equatorial | 0.083 |
| 4 | C1-O2-C3-C4 76°; O6-C7-O8-H19 -58°; O2 on C3 axial; O8 on C7 equatorial | 0.084 |
| 5 | C1-O2-C3-C4 71°; O6-C7-O8-H19 -92°; O2 on C3 equatorial; O8 on C7 axial | 0.139 |

CO[C@H]1CCO[C@](Oc2n[nH]c(Cl)n2)(O[C@@H](CN)C(C)=O)CC1:

| conformer | shape | relative energy (eV) |
| --- | --- | --- |
| 1 | C1-O2-C3-C4 155°; O6-C7-O8-C9 -157°; C7-O8-C9-N10 115°; O6-C7-O15-C16 51°; C7-O15-C16-C17 148° | 0.000 |
| 2 | C1-O2-C3-C4 169°; O6-C7-O8-C9 -179°; C7-O8-C9-N10 -167°; O6-C7-O15-C16 41°; C7-O15-C16-C17 157° | 0.051 |
| 3 | C1-O2-C3-C4 72°; O6-C7-O8-C9 36°; C7-O8-C9-N10 -134°; O6-C7-O15-C16 159°; C7-O15-C16-C17 141° | 0.063 |
| 4 | C1-O2-C3-C4 171°; O6-C7-O8-C9 126°; C7-O8-C9-N10 -106°; O6-C7-O15-C16 172°; C7-O15-C16-C17 114° | 0.076 |
| 5 | C1-O2-C3-C4 172°; O6-C7-O8-C9 -32°; C7-O8-C9-N10 105°; O6-C7-O15-C16 -160°; C7-O15-C16-C17 172° | 0.077 |

CO[C@H]1CCO[C@@](Oc2n[nH]c(Cl)n2)(O[C@H](CN)C(C)=O)CC1:

| conformer | shape | relative energy (eV) |
| --- | --- | --- |
| 1 | C1-O2-C3-C4 160°; O6-C7-O8-C9 -35°; C7-O8-C9-N10 -90°; O6-C7-O15-C16 -55°; C7-O15-C16-C17 -120° | 0.000 |
| 2 | C1-O2-C3-C4 162°; O6-C7-O8-C9 158°; C7-O8-C9-N10 54°; O6-C7-O15-C16 -42°; C7-O15-C16-C17 -160° | 0.003 |
| 3 | C1-O2-C3-C4 82°; O6-C7-O8-C9 165°; C7-O8-C9-N10 82°; O6-C7-O15-C16 -46°; C7-O15-C16-C17 -160° | 0.024 |
| 4 | C1-O2-C3-C4 166°; O6-C7-O8-C9 -41°; C7-O8-C9-N10 140°; O6-C7-O15-C16 -44°; C7-O15-C16-C17 -157° | 0.065 |
| 5 | C1-O2-C3-C4 159°; O6-C7-O8-C9 164°; C7-O8-C9-N10 -120°; O6-C7-O15-C16 -41°; C7-O15-C16-C17 -145° | 0.073 |

CO[C@H]1CCO[C@@](Oc2n[nH]c(Cl)n2)(O[C@@H](CN)C(C)=O)CC1:

| conformer | shape | relative energy (eV) |
| --- | --- | --- |
| 1 | C1-O2-C3-C4 67°; O6-C7-O8-C9 -166°; C7-O8-C9-N10 135°; O6-C7-O15-C16 -52°; C7-O15-C16-C17 105° | 0.000 |
| 2 | C1-O2-C3-C4 172°; O6-C7-O8-C9 180°; C7-O8-C9-N10 170°; O6-C7-O15-C16 66°; C7-O15-C16-C17 141° | 0.167 |
| 3 | C1-O2-C3-C4 83°; O6-C7-O8-C9 176°; C7-O8-C9-N10 25°; O6-C7-O15-C16 -51°; C7-O15-C16-C17 150° | 0.181 |
| 4 | C1-O2-C3-C4 -57°; O6-C7-O8-C9 -57°; C7-O8-C9-N10 -8°; O6-C7-O15-C16 -57°; C7-O15-C16-C17 151° | 0.188 |
| 5 | C1-O2-C3-C4 171°; O6-C7-O8-C9 -177°; C7-O8-C9-N10 125°; O6-C7-O15-C16 -65°; C7-O15-C16-C17 97°; hydrogen bond N18-H···O21 2.22 Å | 0.198 |